Conformers of O[C@H](S)C[C@@H]1CO1 (calculated, gas phase, atoms numbered as in the SMILES, hydrogens last, ±0.1 kcal/mol)

conformer	shape	relative energy (kcal/mol)
1	H8-O1-C2-S3 -48°; O1-C2-S3-H10 -63°; O1-C2-C4-C5 -172°; C2-C4-C5-C6 140°	0.00
2	H8-O1-C2-S3 -40°; O1-C2-S3-H10 -76°; O1-C2-C4-C5 58°; C2-C4-C5-C6 153°	0.06
3	H8-O1-C2-S3 -47°; O1-C2-S3-H10 -66°; O1-C2-C4-C5 -60°; C2-C4-C5-C6 -91°	0.56
4	H8-O1-C2-S3 49°; O1-C2-S3-H10 64°; O1-C2-C4-C5 -167°; C2-C4-C5-C6 139°	0.78
5	H8-O1-C2-S3 -46°; O1-C2-S3-H10 -65°; O1-C2-C4-C5 -170°; C2-C4-C5-C6 -99°	1.09

15
O[C@H](S)C[C@@H]1CO1 conformer 1, 0.00 kcal/mol
O -0.5519 -2.2880 -0.8988
C -0.1390 -0.9459 -0.9977
S 1.4006 -0.7705 -1.9530
C -0.0397 -0.4161 0.4201
C 0.1972 1.0620 0.4675
C -0.4717 1.9023 1.4567
O -0.9275 1.8705 0.1013
H -0.5116 -2.6751 -1.7769
H -0.8602 -0.3461 -1.5598
H 2.1515 -1.4880 -1.1073
H 0.7582 -0.9470 0.9438
H -0.9816 -0.6463 0.9202
H 1.1343 1.4122 0.0505
H -0.0177 2.8358 1.7618
H -1.1407 1.4401 2.1717

15
O[C@H](S)C[C@@H]1CO1 conformer 2, 0.06 kcal/mol
O -1.2547 0.4416 -1.7655
C -1.2137 0.9051 -0.4318
S -0.2749 2.4496 -0.2497
C -0.7045 -0.2470 0.4194
C 0.6414 -0.7569 -0.0035
C 1.5377 -1.3946 0.9565
O 1.7856 -0.0582 0.5133
H -1.3695 1.2044 -2.3370
H -2.2148 1.1853 -0.0930
H 0.9438 1.9068 -0.3520
H -0.6697 0.0593 1.4640
H -1.4251 -1.0629 0.3213
H 0.7366 -1.0273 -1.0474
H 2.2556 -2.1282 0.6150
H 1.2262 -1.4769 1.9905

15
O[C@H](S)C[C@@H]1CO1 conformer 3, 0.56 kcal/mol
O 0.2676 -0.8114 1.8065
C 0.9733 -0.1780 0.7629
S 2.4423 0.7105 1.3558
C -0.0105 0.7198 0.0394
C -1.1599 -0.0683 -0.5224
C -1.1051 -0.6004 -1.8826
O -1.8817 0.5626 -1.5816
H 0.9023 -1.2817 2.3521
H 1.3854 -0.9164 0.0675
H 1.7637 1.6275 2.0564
H -0.3830 1.4661 0.7438
H 0.4966 1.2407 -0.7709
H -1.7866 -0.5781 0.1981
H -1.6806 -1.4794 -2.1401
H -0.2240 -0.4134 -2.4850

15
O[C@H](S)C[C@@H]1CO1 conformer 4, 0.78 kcal/mol
O -2.5353 0.0207 -0.2698
C -1.1825 0.0209 -0.6525
S -0.8482 -1.1859 -1.9771
C -0.2549 -0.2814 0.5181
C 1.1819 0.0175 0.2067
C 2.0537 0.6487 1.1939
O 1.5025 1.4095 0.1149
H -2.7968 -0.8919 -0.1191
H -0.9772 1.0196 -1.0293
H -1.6195 -0.5942 -2.8947
H -0.5801 0.3437 1.3498
H -0.3640 -1.3281 0.8163
H 1.6445 -0.5824 -0.5689
H 3.1231 0.4939 1.1411
H 1.6528 0.8894 2.1706